## Conformers (computed, gas phase, atoms numbered as in the SMILES, hydrogens last, machine-learned potential, ±0.4 kJ/mol)

### O=S(=O)(NC1CCCCCCC1)c1cnccn1

conformer,shape,energy above the lowest (kJ/mol)
1,O1-S2-N4-C5 -177°; S2-N4-C5-C6 136°; O1-S2-C13-C14 -113°,0.0
2,O1-S2-N4-C5 -175°; S2-N4-C5-C6 -128°; O1-S2-C13-C14 -122°,0.4
3,O1-S2-N4-C5 -179°; S2-N4-C5-C6 134°; O1-S2-C13-C14 -108°,2.4
4,O1-S2-N4-C5 36°; S2-N4-C5-C6 -108°; O1-S2-C13-C14 123°,4.9
5,O1-S2-N4-C5 -6°; S2-N4-C5-C6 150°; O1-S2-C13-C14 -133°,6.8

### O=S(=O)(N[C@@H]1CCCCCN1)c1c[nH]nn1

conformer,shape,energy above the lowest (kJ/mol)
1,O1-S2-N4-C5 178°; S2-N4-C5-C6 -139°; O1-S2-C12-C13 111°,0.0
2,O1-S2-N4-C5 -41°; S2-N4-C5-C6 -137°; O1-S2-C12-C13 -122°,1.1
3,O1-S2-N4-C5 54°; S2-N4-C5-C6 -118°; O1-S2-C12-C13 30°,4.0
4,O1-S2-N4-C5 54°; S2-N4-C5-C6 -118°; O1-S2-C12-C13 29°,5.7

### O=S(=O)(N[C@@H]1CCCCCO1)[C@@H]1CCCC[C@H]2CCCCC[C@H]21

conformer,shape,energy above the lowest (kJ/mol)
1,O1-S2-N4-C5 2°; S2-N4-C5-C6 -129°; O1-S2-C12-C13 -44°,0.0
2,O1-S2-N4-C5 150°; S2-N4-C5-C6 -170°; O1-S2-C12-C13 50°,4.5
3,O1-S2-N4-C5 159°; S2-N4-C5-C6 -130°; O1-S2-C12-C13 179°,8.3
4,O1-S2-N4-C5 -134°; S2-N4-C5-C6 -159°; O1-S2-C12-C13 -40°,9.3
5,O1-S2-N4-C5 -10°; S2-N4-C5-C6 -163°; O1-S2-C12-C13 -66°,9.4

### O=S(=O)(N[C@@H]1CCCCCSC1)c1ncsn1

conformer,shape,energy above the lowest (kJ/mol)
1,O1-S2-N4-C5 -30°; S2-N4-C5-C6 -67°; O1-S2-C13-N14 177°,0.0
2,O1-S2-N4-C5 42°; S2-N4-C5-C6 -141°; O1-S2-C13-N14 -172°,0.8
3,O1-S2-N4-C5 -179°; S2-N4-C5-C6 -140°; O1-S2-C13-N14 77°,4.3
4,O1-S2-N4-C5 -40°; S2-N4-C5-C6 -122°; O1-S2-C13-N14 -126°,6.0
5,O1-S2-N4-C5 -175°; S2-N4-C5-C6 -98°; O1-S2-C13-N14 74°,6.6

### O=S(=O)(N[C@@H]1CCCCN1)[C@@H]1CNCS[C@H]1CCCc1nnc[nH]1

conformer,shape,energy above the lowest (kJ/mol)
1,O1-S2-N4-C5 -21°; S2-N4-C5-C6 -95°; O1-S2-C11-C12 -42°; S15-C16-C17-C18 -61°; C16-C17-C18-C19 -63°; hydrogen bond N4-H···N21 1.97 Å,0.0
2,O1-S2-N4-C5 -128°; S2-N4-C5-C6 -145°; O1-S2-C11-C12 -34°; S15-C16-C17-C18 63°; C16-C17-C18-C19 150°,12.1
3,O1-S2-N4-C5 129°; S2-N4-C5-C6 -76°; O1-S2-C11-C12 -177°; S15-C16-C17-C18 -129°; C16-C17-C18-C19 68°,14.2
4,O1-S2-N4-C5 -138°; S2-N4-C5-C6 -162°; O1-S2-C11-C12 -161°; S15-C16-C17-C18 -62°; C16-C17-C18-C19 94°,27.4

### O=S(=O)(N[C@@H]1CCCCN1)[C@H]1CNCS[C@@H]1CCCc1nnc[nH]1

conformer,shape,energy above the lowest (kJ/mol)
1,O1-S2-N4-C5 -11°; S2-N4-C5-C6 -76°; O1-S2-C11-C12 -175°; S15-C16-C17-C18 158°; C16-C17-C18-C19 156°; N4 on C5 axial; S2 on C11 axial; C17 on C16 axial; hydrogen bond N13-H···O3 2.26 Å,0.0
2,O1-S2-N4-C5 -146°; S2-N4-C5-C6 -160°; O1-S2-C11-C12 79°; S15-C16-C17-C18 64°; C16-C17-C18-C19 179°; N4 on C5 equatorial; S2 on C11 axial; C17 on C16 axial; hydrogen bond N13-H···O3 2.24 Å,3.0
3,O1-S2-N4-C5 155°; S2-N4-C5-C6 -139°; O1-S2-C11-C12 -24°; S15-C16-C17-C18 61°; C16-C17-C18-C19 -177°; N4 on C5 axial; S2 on C11 axial; C17 on C16 axial; hydrogen bond N13-H···O1 2.17 Å,7.0
4,O1-S2-N4-C5 -15°; S2-N4-C5-C6 -164°; O1-S2-C11-C12 -38°; S15-C16-C17-C18 69°; C16-C17-C18-C19 -177°; N4 on C5 equatorial; S2 on C11 axial; C17 on C16 axial; hydrogen bond N10-H···O1 2.27 Å; hydrogen bond N13-H···O1 2.22 Å,10.3
5,O1-S2-N4-C5 174°; S2-N4-C5-C6 45°; O1-S2-C11-C12 -35°; S15-C16-C17-C18 167°; C16-C17-C18-C19 -174°; N4 on C5 equatorial; S2 on C11 axial; C17 on C16 axial; hydrogen bond N13-H···O1 2.25 Å,18.0